**Tautomers (computed, isolated molecules, 298.15 K, machine-learned potential, ±0.018 eV)**

tautomer A	tautomer B	ΔH (A to B) (eV)	ΔG (A to B) (eV)
C#CCSC[N+](=O)[O-]	C#CCSC=[N+]([O-])O	0.498	0.495
CC(=O)C1COC(N)C1	CC(O)=C1COC(N)C1	0.442	0.428
CC(=O)C1COC(N)C1	C=C(O)C1COC(N)C1	0.404	0.462
O=Cc1ccccc1S	OC=C1C=CC=CC1=S	0.419	0.451
O=Cc1ccccc1S	O=CC1=CC=CCC1=S	1.200	1.160
O=Cc1ccccc1S	O=CC1C=CC=CC1=S	1.277	1.245
CC(=O)NC=CCC=O	CC(O)=NC=CCC=O	0.588	0.606
CC(=O)NC=CCC=O	CC(=O)N=CCCC=O	0.296	0.280
CC(=O)NC=CCC=O	CC(=O)N=CCC=CO	0.597	0.620
CC(=O)NC=CCC=O	CC(O)=NC=CC=CO	0.747	0.737
COC(=O)C1CC1C=O	COC(O)=C1CC1C=O	1.622	1.606
COC(=O)C1CC1C=O	COC(=O)C1CC1=CO	0.951	0.946
COC(=O)C1CC1C=O	COC(O)=C1CC1=CO	2.368	2.336
O=C1OC(F)CC1Br	OC1=C(Br)CC(F)O1	0.948	0.938